**Geometry and vibrations, calculated (gas phase, Å, at the energy minimum)**

NC/C=C/C=C/C=C\c1ccco1, C11H13NO:

Vibrational wavenumbers, cm⁻¹: 33, 43, 59, 79, 115, 138, 191, 215, 235, 260, 293, 312, 408, 482, 490, 521, 604, 620, 677, 744, 765, 774, 815, 828, 863, 879, 888, 900, 909, 941, 954, 984, 1025, 1032, 1065, 1085, 1097, 1107, 1148, 1182, 1194, 1231, 1242, 1273, 1309, 1321, 1330, 1333, 1377, 1390, 1428, 1434, 1494, 1526, 1587, 1647, 1664, 1666, 1691, 3044, 3089, 3128, 3134, 3142, 3151, 3182, 3203, 3258, 3269, 3292, 3494, 3580
Zero-point energy: 567.4 kJ/mol
Entropy at 298.15 K (vibrations below 60 cm^-1 counted as 60): 480.1 J/(mol K)
Rotational constants (GHz): 2.263, 0.234, 0.216

26
NC/C=C/C=C/C=C\c1ccco1 C11H13NO
N -3.52 -4.04 -1.33
C -2.42 -3.35 -2.01
C -1.26 -3.00 -1.12
C -0.88 -1.74 -0.84
C 0.23 -1.42 0.04
C 0.62 -0.15 0.31
C 1.73 0.13 1.19
C 2.22 1.34 1.55
C 1.78 2.66 1.18
C 2.27 3.88 1.53
C 1.46 4.86 0.89
C 0.53 4.16 0.18
O 0.71 2.82 0.34
H -3.20 -4.94 -0.99
H -3.80 -3.51 -0.51
H -2.08 -3.99 -2.82
H -2.81 -2.44 -2.46
H -0.73 -3.83 -0.66
H -1.41 -0.91 -1.29
H 0.76 -2.25 0.49
H 0.09 0.67 -0.14
H 2.23 -0.74 1.60
H 3.07 1.35 2.22
H 3.12 4.05 2.18
H 1.56 5.93 0.93
H -0.28 4.46 -0.45

NC/C=C/C=C\C=C/c1ccco1, C11H13NO:

Vibrational wavenumbers, cm⁻¹: 24, 44, 59, 75, 123, 131, 184, 198, 240, 262, 286, 371, 440, 458, 514, 549, 604, 671, 678, 746, 765, 770, 804, 827, 839, 870, 880, 901, 933, 942, 966, 990, 1006, 1018, 1035, 1051, 1106, 1133, 1158, 1175, 1188, 1229, 1241, 1264, 1288, 1316, 1325, 1340, 1404, 1419, 1430, 1460, 1510, 1529, 1583, 1636, 1656, 1666, 1695, 2991, 3054, 3149, 3153, 3161, 3170, 3188, 3222, 3258, 3269, 3291, 3502, 3592
Zero-point energy: 568.3 kJ/mol
Entropy at 298.15 K (vibrations below 60 cm^-1 counted as 60): 477.6 J/(mol K)
Rotational constants (GHz): 3.658, 0.220, 0.211

26
NC/C=C/C=C\C=C/c1ccco1 C11H13NO
N -5.16 0.40 1.96
C -3.82 0.52 2.53
C -2.89 -0.41 1.81
C -1.76 -0.01 1.21
C -0.87 -0.93 0.52
C 0.28 -0.63 -0.12
C 0.86 0.70 -0.20
C 2.00 1.06 -0.82
C 2.94 0.26 -1.56
C 4.11 0.62 -2.17
C 4.65 -0.56 -2.76
C 3.78 -1.56 -2.46
O 2.74 -1.08 -1.73
H -5.16 0.73 1.00
H -5.81 0.98 2.47
H -3.41 1.53 2.50
H -3.88 0.22 3.58
H -3.18 -1.45 1.78
H -1.49 1.04 1.24
H -1.19 -1.97 0.51
H 0.82 -1.43 -0.59
H 0.32 1.50 0.29
H 2.29 2.10 -0.78
H 4.52 1.62 -2.20
H 5.56 -0.66 -3.32
H 3.76 -2.61 -2.68

NC/C=C/C=C\C=C\c1ccco1, C11H13NO:

Vibrational wavenumbers, cm⁻¹: 40, 42, 51, 98, 115, 171, 177, 210, 234, 266, 290, 330, 349, 459, 477, 604, 611, 653, 678, 745, 757, 776, 807, 828, 860, 871, 878, 899, 938, 949, 956, 996, 1004, 1016, 1031, 1053, 1105, 1127, 1160, 1182, 1189, 1224, 1253, 1281, 1294, 1300, 1319, 1332, 1349, 1426, 1430, 1447, 1503, 1526, 1590, 1641, 1658, 1675, 1697, 2970, 3041, 3141, 3144, 3164, 3169, 3183, 3197, 3258, 3269, 3292, 3506, 3596
Zero-point energy: 567.4 kJ/mol
Entropy at 298.15 K (vibrations below 60 cm^-1 counted as 60): 477.8 J/(mol K)
Rotational constants (GHz): 1.629, 0.277, 0.237

26
NC/C=C/C=C\C=C\c1ccco1 C11H13NO
N -2.65 1.61 2.55
C -3.04 0.36 3.18
C -2.25 -0.81 2.69
C -1.36 -0.76 1.68
C -0.62 -1.93 1.25
C 0.29 -1.97 0.25
C 0.70 -0.86 -0.57
C 1.63 -0.97 -1.54
C 2.07 0.10 -2.39
C 2.99 0.15 -3.39
C 3.02 1.50 -3.86
C 2.11 2.17 -3.11
O 1.53 1.34 -2.20
H -3.27 2.35 2.83
H -1.72 1.87 2.84
H -4.10 0.18 2.96
H -2.96 0.38 4.28
H -2.41 -1.75 3.20
H -1.22 0.17 1.16
H -0.82 -2.85 1.78
H 0.77 -2.92 0.04
H 0.24 0.11 -0.41
H 2.10 -1.93 -1.73
H 3.57 -0.68 -3.75
H 3.62 1.91 -4.65
H 1.78 3.19 -3.08

CSC1CCN(C)CC1, C7H15NS:

Vibrational wavenumbers, cm⁻¹: 59, 90, 162, 171, 234, 242, 263, 284, 330, 372, 395, 438, 493, 566, 742, 780, 807, 826, 910, 936, 973, 981, 1002, 1022, 1059, 1097, 1106, 1135, 1161, 1179, 1180, 1228, 1245, 1300, 1319, 1331, 1332, 1358, 1379, 1383, 1387, 1418, 1460, 1476, 1479, 1492, 1494, 1495, 1497, 1512, 1513, 2894, 2900, 2938, 3012, 3042, 3043, 3046, 3072, 3074, 3076, 3096, 3099, 3123, 3128, 3144
Zero-point energy: 566.9 kJ/mol
Entropy at 298.15 K (vibrations below 60 cm^-1 counted as 60): 410.0 J/(mol K)
Rotational constants (GHz): 3.530, 0.719, 0.633

24
CSC1CCN(C)CC1 C7H15NS
C -2.28 -2.84 -0.72
S -0.82 -2.27 -1.60
C -0.52 -0.71 -0.73
C -0.07 -0.89 0.72
C 0.26 0.45 1.34
N 1.29 1.14 0.58
C 1.63 2.39 1.23
C 0.84 1.38 -0.78
C 0.54 0.07 -1.49
H -2.06 -3.11 0.31
H -2.64 -3.72 -1.24
H -3.06 -2.08 -0.74
H -1.46 -0.14 -0.74
H -0.84 -1.39 1.30
H 0.82 -1.53 0.73
H 0.62 0.32 2.36
H -0.66 1.07 1.40
H 2.43 2.89 0.67
H 0.78 3.08 1.29
H 1.99 2.20 2.24
H 1.63 1.92 -1.31
H -0.06 2.02 -0.79
H 0.20 0.27 -2.51
H 1.45 -0.52 -1.55

C#CCC(CC)(OC)OC, C8H14O2:

Vibrational wavenumbers, cm⁻¹: 73, 99, 106, 119, 143, 174, 202, 222, 252, 284, 304, 345, 357, 386, 428, 487, 534, 641, 649, 658, 738, 791, 879, 951, 983, 1011, 1046, 1102, 1108, 1144, 1175, 1183, 1186, 1209, 1226, 1246, 1293, 1322, 1360, 1397, 1414, 1467, 1471, 1477, 1486, 1507, 1510, 1512, 1520, 1521, 1527, 2179, 3025, 3029, 3047, 3062, 3064, 3095, 3098, 3108, 3114, 3121, 3134, 3141, 3143, 3465
Zero-point energy: 544.6 kJ/mol
Entropy at 298.15 K (vibrations below 60 cm^-1 counted as 60): 446.0 J/(mol K)
Rotational constants (GHz): 1.598, 1.026, 0.958

24
C#CCC(CC)(OC)OC C8H14O2
C -0.73 -2.56 2.16
C -0.98 -1.60 1.47
C -1.27 -0.45 0.62
C -0.02 0.20 0.02
C 0.92 -0.80 -0.65
C 0.23 -1.66 -1.70
O -0.36 1.12 -0.99
C -1.23 2.17 -0.60
O 0.59 0.85 1.12
C 1.81 1.50 0.84
H -0.51 -3.39 2.77
H -1.80 0.30 1.20
H -1.92 -0.76 -0.20
H 1.35 -1.42 0.14
H 1.72 -0.23 -1.11
H -0.51 -2.32 -1.25
H 0.96 -2.29 -2.20
H -0.26 -1.04 -2.45
H -2.26 1.81 -0.47
H -0.90 2.64 0.33
H -1.21 2.90 -1.40
H 2.63 0.79 0.73
H 2.02 2.15 1.69
H 1.74 2.10 -0.07

OC[C@@H]1Nc2c[nH]cc21, C6H8N2O:

Vibrational wavenumbers, cm⁻¹: 79, 111, 198, 269, 344, 425, 444, 465, 548, 594, 675, 708, 741, 765, 798, 814, 894, 955, 1000, 1043, 1067, 1082, 1129, 1147, 1197, 1227, 1242, 1294, 1319, 1335, 1391, 1425, 1452, 1461, 1505, 1568, 1619, 3030, 3082, 3107, 3269, 3278, 3509, 3693, 3806
Zero-point energy: 365.5 kJ/mol
Entropy at 298.15 K (vibrations below 60 cm^-1 counted as 60): 364.2 J/(mol K)
Rotational constants (GHz): 4.706, 1.071, 0.932

17
OC[C@@H]1Nc2c[nH]cc21 C6H8N2O
O 1.06 2.51 1.68
C 1.12 1.74 0.50
C -0.22 1.11 0.21
N -0.59 0.14 1.34
C -0.63 -0.89 0.33
C -0.70 -2.20 -0.07
N -0.33 -2.16 -1.41
C -0.03 -0.87 -1.83
C -0.24 -0.08 -0.73
H 0.83 1.90 2.39
H 1.87 0.95 0.58
H 1.40 2.42 -0.31
H -0.99 1.87 0.05
H -1.50 0.34 1.75
H -0.96 -3.13 0.40
H -0.35 -2.95 -2.02
H 0.27 -0.69 -2.85